**Computed bonds broken and formed (isolated molecules, 298.15 K, bond dissociation enthalpies in kJ/mol, machine-learned potential, ±2 kJ/mol)**

COc1nccc([N+](=O)[O-])n1 + hydrogen peroxide, OO → water, O + COc1ncc(O)c([N+](=O)[O-])n1
Broken: H-C in COc1nccc([N+](=O)[O-])n1 494, O-O in hydrogen peroxide, OO 210
Formed: H-O in water, O 496, C-O in COc1ncc(O)c([N+](=O)[O-])n1 491
ΔH = 704 - 987 = -283 kJ/mol